Calculated bonds broken and formed (gas phase, 298.15 K, bond dissociation enthalpies in kJ/mol, from a machine-learned potential, ±2 kJ/mol):

CSCNC(=O)C(N)C(=O)O + [H][H] -> N + CSCNC(=O)CC(=O)O
Broken: N-C in CSCNC(=O)C(N)C(=O)O 348.2, H-H in [H][H] 435.4
Formed: N-H in N 448.6, C-H in CSCNC(=O)CC(=O)O 388.0
ΔH = 783.6 - 836.6 = -53.0 kJ/mol

CSCNC(=O)C(N)C(F)(F)F + CCl -> C + NC(C(=O)NCSCCl)C(F)(F)F
Broken: H-C in CSCNC(=O)C(N)C(F)(F)F 395.5, C-Cl in CCl 349.7
Formed: H-C in C 438.0, C-Cl in NC(C(=O)NCSCCl)C(F)(F)F 323.0
ΔH = 745.2 - 761.0 = -15.8 kJ/mol

CSCNC(=O)C(N)C(N)=O + C -> CSCNC(C)=O + NCC(N)=O
Broken: C-C in CSCNC(=O)C(N)C(N)=O 320.0, C-H in C 438.0
Formed: C-C in CSCNC(C)=O 370.1, C-H in NCC(N)=O 346.2
ΔH = 758.0 - 716.3 = 41.7 kJ/mol

CSCNC(=O)C(N)CO + [H][H] -> NCCO + CSCNC=O
Broken: C-C in CSCNC(=O)C(N)CO 355.2, H-H in [H][H] 435.4
Formed: C-H in NCCO 391.3, C-H in CSCNC=O 394.0
ΔH = 790.6 - 785.3 = 5.3 kJ/mol

CSCNC(=O)C(N)F + S -> CS + NC(F)C(=O)NCS
Broken: C-S in CSCNC(=O)C(N)F 315.1, S-H in S 380.5
Formed: C-S in CS 311.1, S-H in NC(F)C(=O)NCS 370.3
ΔH = 695.6 - 681.4 = 14.2 kJ/mol